Calculated isomers (isolated molecules, 298.15 K, from a machine-learned potential, ±0.5 kcal/mol):

C12H11FO2

isomer: relative enthalpy (kcal/mol)
CC(=O)OC=C=CCc1ccc(F)cc1: 0.0
C#CCC(=O)C[C@@H](O)c1ccc(F)cc1: 8.3

C6H7BrO

CCc1ccc(Br)o1: 0.0
CCc1coc(Br)c1: 2.6
CCc1cocc1Br: 1.4
C=C/C=C(\Br)C(C)=O: 7.2